Molecules in contact (computed, isolated molecules, best geometry found, against the relaxed molecules far apart, from a machine-learned potential, ±0.1 kcal/mol)

pair: binding energy (kcal/mol); closest contact
- N[C@@H](O)CCO with CS: 5.3; H···S 2.41 Å